Reaction enthalpies from bond strengths, calculated (gas phase, 298.15 K, bond dissociation enthalpies in kcal/mol, ±0.5 kcal/mol)

NC[SiH2]CC=O + OO -> NC[SiH2]CC(=O)O + O
Broken: C-H in NC[SiH2]CC=O 89.6, O-O in OO 50.1
Formed: C-O in NC[SiH2]CC(=O)O 110.3, H-O in O 118.6
ΔH = 139.7 - 228.9 = -89.2 kcal/mol

[SiH3]CC1CCC1 + CCl -> C + [SiH3]C(Cl)C1CCC1
Broken: H-C in [SiH3]CC1CCC1 97.0, C-Cl in CCl 83.6
Formed: H-C in C 104.7, C-Cl in [SiH3]C(Cl)C1CCC1 80.6
ΔH = 180.6 - 185.3 = -4.7 kcal/mol

[SiH3]Cc1ccco1 + O -> OC[SiH3] + c1ccoc1
Broken: C-C in [SiH3]Cc1ccco1 110.0, O-H in O 118.6
Formed: C-O in OC[SiH3] 86.5, C-H in c1ccoc1 119.9
ΔH = 228.6 - 206.4 = 22.2 kcal/mol